A distorted molecule: calculated positions (Å) and forces (eV/Å, ±0.009); atoms in the order of the SMILES, hydrogens last

CC(C)(C)[C@H]1CC[C@@H]1C#N:

Energy above the relaxed shape: 1.51 eV

atom	x (Å)	y (Å)	z (Å)	Fx (eV/Å)	Fy (eV/Å)	Fz (eV/Å)
C1	-1.65	-0.99	0.76	-1.30	-3.25	-2.37
C2	-0.45	-0.93	-0.14	2.46	1.04	0.42
C3	0.42	-2.21	-0.07	1.75	2.49	0.79
C4	-0.83	-0.73	-1.55	1.65	1.71	-2.27
C5	0.43	0.31	0.37	-0.78	-3.59	-1.41
C6	1.74	0.73	-0.34	-0.32	-0.78	0.95
C7	1.35	2.12	0.15	1.62	3.21	1.18
C8	-0.17	1.67	0.34	2.67	0.79	-4.03
C9	-0.83	2.23	1.41	-4.03	2.38	5.55
N10	-1.42	2.67	2.37	2.37	-1.60	-3.72
H11	-2.27	-0.15	0.73	-0.75	1.02	-0.21
H12	-2.25	-1.95	0.43	0.69	1.82	0.60
H13	-1.37	-1.19	1.73	0.67	-0.28	2.30
H14	1.39	-2.07	-0.62	-1.18	-0.27	0.00
H15	0.78	-2.42	0.94	-0.25	0.05	0.43
H16	-0.13	-3.03	-0.37	-0.87	-1.68	-0.94
H17	0.02	-0.56	-2.33	-0.96	-0.45	1.65
H18	-1.46	0.12	-1.73	-0.47	0.75	0.26
H19	-1.39	-1.51	-1.94	-1.05	-1.90	-0.59
H20	0.63	0.05	1.37	0.67	-0.28	1.72
H21	1.68	0.65	-1.42	-0.01	-0.07	-0.05
H22	2.65	0.22	0.05	-0.76	0.82	-0.44
H23	1.51	3.01	-0.56	-0.25	-1.26	0.98
H24	1.87	2.43	1.17	-1.30	-0.84	-2.10
H25	-0.59	1.81	-0.69	-0.29	0.18	1.30